## Geometry and vibrations (calculated, gas phase, Å, at the energy minimum)

### CN(CS)C(=O)CS, C4H9NOS2

Vibrational wavenumbers, cm⁻¹: 53, 78, 89, 132, 165, 202, 235, 300, 345, 375, 422, 491, 581, 672, 696, 761, 777, 795, 832, 976, 1019, 1051, 1134, 1152, 1191, 1245, 1263, 1321, 1338, 1441, 1456, 1475, 1487, 1500, 1534, 1711, 2703, 2705, 3039, 3096, 3097, 3106, 3161, 3175, 3180
Zero-point energy: 82.3 kcal/mol
Entropy at 298.15 K (vibrations below 60 cm^-1 counted as 60): 418.6 J/(mol K)
Rotational constants (GHz): 2.179, 0.830, 0.821

17
C4H9NOS2
H 1.56 2.41 -0.03
H 1.53 -2.31 -0.10
H -1.65 1.06 0.70
C 0.72 1.82 0.34
C 0.70 0.52 -0.43
O 1.74 0.11 -0.94
C -1.61 0.03 0.34
H -0.19 2.40 0.24
H -2.52 -0.17 -0.22
H 0.25 -1.40 -2.03
H -1.38 -1.79 -1.44
C -0.38 -1.47 -1.15
S 0.28 -2.77 -0.07
H -1.56 -0.63 1.20
N -0.47 -0.17 -0.53
S 0.93 1.52 2.12
H 2.07 0.83 2.00

### COc1csnc1N(C)CB(O)O, C6H11BN2O3S

Vibrational wavenumbers, cm⁻¹: 44, 59, 84, 104, 118, 168, 186, 205, 225, 242, 290, 308, 366, 372, 399, 446, 510, 541, 546, 581, 629, 675, 736, 766, 776, 799, 819, 856, 882, 892, 986, 1039, 1068, 1132, 1151, 1156, 1183, 1185, 1195, 1236, 1277, 1299, 1356, 1407, 1423, 1453, 1459, 1462, 1473, 1503, 1506, 1509, 1516, 1567, 1603, 2991, 3023, 3043, 3092, 3095, 3097, 3164, 3180, 3259, 3600, 3845
Zero-point energy: 117.4 kcal/mol
Entropy at 298.15 K (vibrations below 60 cm^-1 counted as 60): 483.2 J/(mol K)
Rotational constants (GHz): 1.168, 0.475, 0.358

24
C6H11BN2O3S
C -0.46 -0.40 -0.24
O -2.03 0.94 2.33
N -1.75 -0.59 -0.01
H -1.27 -0.60 -3.49
H -0.61 -1.59 2.06
H -1.08 1.56 4.43
C -1.21 -0.54 -2.42
H -2.23 0.48 1.50
H 2.45 -0.15 -3.59
H 2.27 0.45 1.41
H 0.84 0.53 -3.93
H 1.01 1.67 1.16
H 1.80 0.90 -0.23
C -0.02 -0.67 2.14
O 1.18 -0.22 -2.03
B -0.89 0.45 2.86
C 1.43 0.74 0.77
H 0.87 -0.90 2.73
C -0.11 -0.36 -1.64
H 1.06 -1.24 -3.82
S -2.58 -0.76 -1.43
N 0.45 -0.34 0.79
O -0.46 0.92 4.07
C 1.38 -0.28 -3.43

### C#Cc1ccc(C/C(=N\O)c2cnnnc2)cc1[Si](C)(C)CN, C16H19N5OSi

Vibrational wavenumbers, cm⁻¹: 16, 22, 40, 46, 68, 82, 90, 99, 113, 124, 128, 144, 160, 173, 175, 176, 204, 215, 235, 244, 274, 283, 314, 357, 362, 372, 377, 393, 398, 419, 445, 460, 488, 494, 564, 576, 618, 620, 638, 658, 671, 682, 686, 693, 701, 718, 738, 767, 781, 782, 805, 808, 844, 856, 861, 898, 919, 939, 946, 958, 963, 978, 984, 988, 1055, 1070, 1087, 1094, 1114, 1116, 1162, 1192, 1207, 1216, 1242, 1273, 1284, 1290, 1300, 1313, 1320, 1332, 1363, 1376, 1401, 1424, 1433, 1458, 1465, 1467, 1473, 1484, 1494, 1515, 1554, 1597, 1615, 1640, 1657, 1677, 2158, 2968, 3025, 3031, 3038, 3072, 3107, 3109, 3113, 3139, 3144, 3181, 3182, 3200, 3205, 3212, 3459, 3488, 3578, 3836
Zero-point energy: 205.3 kcal/mol
Entropy at 298.15 K (vibrations below 60 cm^-1 counted as 60): 684.1 J/(mol K)
Rotational constants (GHz): 0.322, 0.194, 0.139

42
C16H19N5OSi
H 0.87 -2.36 2.55
H 2.75 2.72 2.04
H 1.52 -1.66 0.39
H 3.77 1.69 -0.79
C -0.84 2.79 -1.25
H 3.55 1.32 2.76
Si 2.18 0.66 0.81
H -1.84 -2.16 1.50
O -4.40 -0.28 -2.29
C -3.01 -0.08 -0.02
H -3.00 -0.42 1.01
C -1.52 -3.21 -1.66
C 1.50 3.37 -0.90
H 1.83 1.62 3.07
H 3.29 0.09 -1.33
C -2.02 -2.39 -0.65
N -0.70 -3.71 0.83
H -0.93 3.69 -1.84
H -0.49 -0.35 0.93
C 2.40 4.15 -1.07
H 4.46 0.26 -0.02
N 0.99 -1.37 2.38
C -2.94 -1.27 -0.94
C 2.62 1.67 2.31
C -0.59 0.52 0.29
H 2.91 -1.59 1.44
C 1.92 -1.15 1.27
H -2.90 2.23 -1.49
H -3.94 0.45 -0.19
H 1.35 -0.96 3.24
C 0.40 2.47 -0.69
N -3.59 -1.39 -2.04
C -1.94 1.98 -1.04
H -4.84 -0.53 -3.11
C 3.55 0.69 -0.45
C -1.55 -2.71 0.61
N -0.68 -4.21 -1.41
H -1.79 -3.06 -2.69
H 3.20 4.84 -1.21
C -1.83 0.83 -0.26
C 0.55 1.29 0.08
N -0.27 -4.45 -0.17

### C[S@@](=O)/C=C/C=C/C=C/Br, C7H9BrOS

Vibrational wavenumbers, cm⁻¹: 36, 49, 75, 119, 125, 178, 209, 228, 251, 265, 311, 360, 395, 441, 469, 569, 692, 750, 766, 782, 804, 886, 941, 950, 974, 980, 1024, 1117, 1146, 1158, 1182, 1228, 1299, 1306, 1329, 1330, 1333, 1454, 1472, 1600, 1654, 1672, 3043, 3149, 3151, 3154, 3159, 3161, 3172, 3175, 3213
Zero-point energy: 89.0 kcal/mol
Entropy at 298.15 K (vibrations below 60 cm^-1 counted as 60): 464.7 J/(mol K)
Rotational constants (GHz): 4.979, 0.145, 0.143

19
C7H9BrOS
C -3.95 0.16 1.88
H -3.66 -0.38 2.78
C -1.77 -0.14 0.83
H 3.61 0.98 -2.13
S 2.88 -1.07 -1.14
H 1.04 0.21 -2.14
C -0.93 0.04 -0.20
C 3.83 0.46 -1.20
H 4.88 0.18 -1.17
H 3.56 1.06 -0.33
C 1.28 -0.31 -1.22
Br -5.71 0.78 1.91
C 0.42 -0.48 -0.21
H -1.43 -0.69 1.70
O 3.04 -1.62 0.23
H 0.77 -1.03 0.66
H -1.26 0.58 -1.08
H -3.48 0.90 -0.02
C -3.13 0.36 0.85

### C[S@@](=O)/C=C/C=C\C=C/Br, C7H9BrOS

Vibrational wavenumbers, cm⁻¹: 28, 47, 60, 108, 123, 185, 197, 234, 283, 317, 335, 383, 450, 501, 535, 651, 691, 692, 716, 785, 791, 847, 939, 951, 973, 980, 1015, 1018, 1117, 1141, 1192, 1233, 1277, 1313, 1329, 1351, 1442, 1454, 1472, 1585, 1648, 1669, 3044, 3151, 3160, 3161, 3170, 3171, 3180, 3191, 3234
Zero-point energy: 89.4 kcal/mol
Entropy at 298.15 K (vibrations below 60 cm^-1 counted as 60): 462.0 J/(mol K)
Rotational constants (GHz): 3.409, 0.186, 0.180

19
C7H9BrOS
C 0.07 -1.22 0.77
C -0.51 -0.19 -0.06
C -1.73 0.33 0.15
H 1.96 -0.63 -1.14
C 3.45 -1.94 -0.60
H 0.04 0.20 -0.91
H -3.20 2.56 1.01
H -0.54 -1.58 1.59
H -2.39 0.01 0.95
S -2.37 1.53 -0.98
O -1.27 1.89 -1.90
C -2.51 2.86 0.22
H 4.12 -1.64 -1.39
C 2.24 -1.40 -0.42
H 1.61 -2.53 1.31
H -2.91 3.72 -0.31
H -1.52 3.07 0.62
Br 4.18 -3.29 0.49
C 1.30 -1.76 0.61

### C[S@@](=O)/C=C/C=C\C=C\Br, C7H9BrOS

Vibrational wavenumbers, cm⁻¹: 32, 44, 94, 121, 134, 172, 208, 224, 257, 275, 311, 372, 377, 464, 513, 621, 692, 745, 752, 804, 811, 846, 949, 951, 974, 985, 1012, 1037, 1118, 1156, 1193, 1234, 1273, 1300, 1329, 1342, 1437, 1453, 1472, 1589, 1646, 1668, 3043, 3151, 3155, 3160, 3170, 3172, 3176, 3196, 3210
Zero-point energy: 89.2 kcal/mol
Entropy at 298.15 K (vibrations below 60 cm^-1 counted as 60): 462.9 J/(mol K)
Rotational constants (GHz): 1.808, 0.206, 0.189

19
C7H9BrOS
H -0.96 -0.76 -2.30
H -0.01 -1.68 4.38
C 0.04 -0.35 -0.45
H -1.14 -2.13 2.25
H -0.88 2.45 -2.29
C -0.71 -1.25 0.40
S 0.84 0.87 -2.71
C -0.51 -1.42 1.73
O 1.72 1.59 -1.75
H 1.14 -0.01 2.06
H 0.02 2.79 -3.80
C -0.46 2.02 -3.19
Br 1.87 -0.11 4.92
H -1.21 1.49 -3.77
C 0.49 -0.73 2.53
C 0.60 -0.98 3.84
C -0.20 -0.20 -1.75
H 0.85 0.25 -0.03
H -1.49 -1.83 -0.07